Computed enthalpies of isomers (isolated molecules, 298.15 K, ±0.3 kcal/mol)

**C16H27N4OP**

{"isomer": "C=C([C@@H]1C[C@H](C)[C@H](/C=N/O)[C@@H]1N(C)c1cc(N)c[nH]1)P(C)C", "delta_h_relative_to_the_lowest_isomer_listed_kcal_per_mol": 4.1}
{"isomer": "C=C([C@@H]1C[C@@H](C)[C@@H](/C=N/O)[C@H]1N(C)c1cc(N)c[nH]1)P(C)C", "delta_h_relative_to_the_lowest_isomer_listed_kcal_per_mol": 1.5}
{"isomer": "C=C([C@@H]1C[C@H](C)[C@@H](/C=N/O)[C@@H]1N(C)c1cc(N)c[nH]1)P(C)C", "delta_h_relative_to_the_lowest_isomer_listed_kcal_per_mol": 1.5}
{"isomer": "C=C([C@@H]1C[C@H](C)[C@@H](/C=N/O)[C@H]1N(C)c1cc(N)c[nH]1)P(C)C", "delta_h_relative_to_the_lowest_isomer_listed_kcal_per_mol": 0.0}

**C10H10**

{"isomer": "C#CC/C=C\\C=C\\C#CC", "delta_h_relative_to_the_lowest_isomer_listed_kcal_per_mol": 2.1}
{"isomer": "C#CC/C=C\\C=C/C#CC", "delta_h_relative_to_the_lowest_isomer_listed_kcal_per_mol": 2.0}
{"isomer": "C#CC/C=C/C=C/C#CC", "delta_h_relative_to_the_lowest_isomer_listed_kcal_per_mol": 0.1}
{"isomer": "C#CC/C=C/C=C\\C#CC", "delta_h_relative_to_the_lowest_isomer_listed_kcal_per_mol": 0.0}